**Tautomers, computed (gas phase, 298.15 K, ±0.02 eV)**

tautomer A	tautomer B	ΔH (A to B) (eV)	ΔG (A to B) (eV)
CC(=O)OC1CC(C#N)C(=O)O1	CC(=O)OC1CC(C#N)=C(O)O1	0.628	0.625
CC(=O)OC1CC(C#N)C(=O)O1	C=C(O)OC1CC(C#N)=C(O)O1	1.728	1.752
CC(=O)OC1CC(C#N)C(=O)O1	C=C(O)OC1CC(C#N)C(=O)O1	1.103	1.130
NC(=O)C=CB(O)O	N=C(O)C=CB(O)O	0.650	0.631
N#Cc1ccc(CC(=O)C=[N+]=[N-])cc1	N#Cc1ccc(C=C(O)C=[N+]=[N-])cc1	0.486	0.480
CC(C)N1CCOC(C=O)C1	CC(C)N1CCOC(=CO)C1	0.249	0.267
COCC(=O)C=CCNC(C)=O	COCC(=O)C=CCN=C(C)O	0.484	0.538
COCC(=O)C=CCNC(C)=O	C=C(O)NCC=CC(=O)COC	1.122	1.140
COCC(=O)C=CCNC(C)=O	COC=C(O)C=CCN=C(C)O	0.734	0.719
COCC(=O)C=CCNC(C)=O	COC=C(O)C=CCNC(C)=O	0.208	0.173
CC(=O)OCSCC1CC1	C=C(O)OCSCC1CC1	1.097	1.134
CC(=O)c1ccnc(C(=O)O)n1	C=C(O)c1ccnc(C(=O)O)n1	0.299	0.335
COCC(=O)N(C)C	COC=C(O)N(C)C	0.920	0.966
C=CC(OCC=COC(C)=O)C(=C)C	C=CC(OCC=COC(=C)O)C(=C)C	1.176	1.254
O=C(NC([N+](=O)[O-])[N+](=O)[O-])c1ccccc1	O=[N+]([O-])C(N=C(O)c1ccccc1)[N+](=O)[O-]	0.501	0.536
O=C(NC([N+](=O)[O-])[N+](=O)[O-])c1ccccc1	O=[N+]([O-])C(N=C(O)c1ccccc1)=[N+]([O-])O	0.765	0.831
O=C(NC([N+](=O)[O-])[N+](=O)[O-])c1ccccc1	O=C(NC([N+](=O)[O-])=[N+]([O-])O)c1ccccc1	0.621	0.656